Calculated positions (Å) and forces (eV/Å, ±0.009), one bond to hydrogen stretched or pressed. Atoms in the order of the SMILES, hydrogens last

molecule	bond	relaxed length (Å)	length (Å)	force on H, away from its neighbour (eV/Å)	energy above the relaxed shape (eV)
C=CCC[C@H](C=C)B(O)O	C7–H20	1.08	1.20	-2.76	0.17
C=C[C@H](O/C=C\Oc1ccccc1)OC(C)=O	C5–H22	1.08	1.29	-4.26	0.56
CC(C)/C=C/C=C\C=C\c1ccc(F)cc1	C1–H17	1.10	1.21	-2.59	0.16
O=C1NC(=O)[C@H](C2CC2)[C@@H]1Cc1ccccc1	C14–H29	1.08	0.99	3.89	0.15

C=CCC[C@H](C=C)B(O)O:

atom	x (Å)	y (Å)	z (Å)	Fx (eV/Å)	Fy (eV/Å)	Fz (eV/Å)
C1	0.63	-1.83	-2.20	-0.01	0.02	-0.04
C2	1.18	-1.72	-0.99	0.01	-0.03	0.05
C3	1.87	-0.50	-0.47	-0.03	-0.02	0.01
C4	1.13	0.16	0.70	0.01	-0.01	0.02
C5	-0.29	0.64	0.33	-0.02	0.00	0.01
C6	-0.81	1.57	1.38	0.04	-0.01	-0.14
C7	-1.22	2.82	1.16	0.10	1.04	-2.33
B8	-1.37	-0.53	0.16	-0.01	-0.03	-0.01
O9	-2.36	-0.48	-0.76	0.02	0.01	0.01
O10	-1.43	-1.59	1.02	-0.03	0.02	-0.03
H11	0.69	-1.01	-2.91	0.00	-0.01	0.01
H12	0.12	-2.73	-2.51	0.00	0.00	0.00
H13	1.10	-2.56	-0.30	0.00	0.02	-0.01
H14	2.88	-0.75	-0.15	0.01	0.00	0.00
H15	1.96	0.23	-1.28	0.00	0.02	-0.02
H16	1.09	-0.53	1.54	0.00	0.01	-0.01
H17	1.71	1.02	1.04	0.00	0.00	0.00
H18	-0.22	1.20	-0.61	0.00	0.01	0.01
H19	-0.87	1.18	2.39	-0.01	0.03	-0.01
H20	-1.17	3.31	0.07	-0.11	-1.12	2.52
H21	-1.60	3.44	1.96	-0.01	0.06	-0.07
H22	-2.30	0.29	-1.33	0.00	0.00	0.00
H23	-0.72	-1.60	1.65	0.03	0.00	0.03

C=C[C@H](O/C=C\Oc1ccccc1)OC(C)=O:

atom	x (Å)	y (Å)	z (Å)	Fx (eV/Å)	Fy (eV/Å)	Fz (eV/Å)
C1	0.69	-2.64	-3.41	0.03	-0.02	-0.03
C2	-0.42	-2.07	-2.97	-0.05	0.02	0.02
C3	-0.57	-1.61	-1.56	0.09	0.01	0.00
O4	-1.83	-2.03	-1.12	-0.25	-0.06	0.21
C5	-2.15	-1.94	0.20	-3.55	-1.35	0.42
C6	-1.46	-1.51	1.25	-0.22	-0.07	0.10
O7	-0.15	-1.08	1.20	0.03	-0.01	-0.05
C8	0.12	0.16	1.73	-0.03	0.00	-0.01
C9	-0.87	1.07	2.07	-0.02	0.03	0.00
C10	-0.49	2.32	2.56	-0.02	-0.04	-0.01
C11	0.85	2.66	2.69	0.02	0.02	0.01
C12	1.82	1.73	2.34	-0.01	-0.01	0.00
C13	1.47	0.48	1.86	0.03	0.01	0.00
O14	-0.57	-0.17	-1.50	-0.03	-0.02	-0.01
C15	0.64	0.41	-1.42	0.03	0.02	0.01
C16	0.52	1.90	-1.33	0.01	-0.01	-0.03
O17	1.68	-0.21	-1.41	0.00	0.00	-0.01
H18	0.79	-2.95	-4.44	0.00	0.01	0.01
H19	1.54	-2.79	-2.76	0.00	0.00	0.00
H20	-1.27	-1.88	-3.61	0.01	0.00	0.01
H21	0.23	-1.98	-0.91	-0.02	0.01	-0.02
H22	-3.34	-2.39	0.41	3.94	1.48	-0.68
H23	-1.92	-1.53	2.23	0.00	0.00	0.00
H24	-1.91	0.83	1.94	0.01	-0.01	0.00
H25	-1.26	3.04	2.82	-0.01	0.01	0.00
H26	1.13	3.63	3.06	0.00	0.00	0.00
H27	2.87	1.98	2.43	-0.01	0.00	0.00
H28	2.21	-0.25	1.56	0.00	0.00	0.00
H29	1.51	2.34	-1.43	-0.01	0.00	0.00
H30	0.10	2.16	-0.36	-0.01	0.01	0.03
H31	-0.15	2.26	-2.10	0.00	0.00	0.00

CC(C)/C=C/C=C\C=C\c1ccc(F)cc1:

atom	x (Å)	y (Å)	z (Å)	Fx (eV/Å)	Fy (eV/Å)	Fz (eV/Å)
C1	1.94	-1.00	-4.62	2.10	0.70	-0.57
C2	1.22	0.12	-3.87	0.13	0.06	-0.04
C3	1.08	1.36	-4.75	0.02	-0.01	0.00
C4	1.94	0.45	-2.60	0.00	0.01	0.01
C5	1.42	0.35	-1.37	-0.01	0.00	-0.01
C6	2.16	0.69	-0.17	0.01	0.00	0.00
C7	1.70	0.62	1.10	0.01	0.00	0.01
C8	0.37	0.22	1.50	0.00	0.00	0.02
C9	-0.02	0.18	2.78	0.01	0.00	0.00
C10	-1.33	-0.22	3.29	-0.02	-0.02	0.00
C11	-1.57	-0.15	4.67	-0.01	0.01	-0.03
C12	-2.80	-0.51	5.21	0.02	0.00	0.02
C13	-3.80	-0.93	4.35	-0.03	0.00	-0.03
F14	-5.00	-1.27	4.86	0.01	0.00	0.00
C15	-3.61	-1.01	2.98	0.01	0.01	0.02
C16	-2.37	-0.65	2.46	0.01	0.01	0.03
H17	3.05	-0.64	-4.93	-2.39	-0.77	0.65
H18	2.03	-1.89	-4.01	0.09	0.02	-0.02
H19	1.41	-1.25	-5.54	0.09	0.04	-0.03
H20	0.22	-0.23	-3.60	0.00	-0.03	-0.01
H21	2.06	1.75	-5.02	-0.01	-0.01	0.01
H22	0.53	2.15	-4.24	-0.01	0.01	0.01
H23	0.56	1.12	-5.68	0.00	0.00	0.00
H24	2.97	0.80	-2.72	0.00	0.00	-0.01
H25	0.40	0.01	-1.27	0.00	0.00	0.00
H26	3.19	1.01	-0.32	0.00	0.00	0.00
H27	2.37	0.90	1.90	-0.01	0.00	-0.01
H28	-0.33	-0.06	0.72	-0.01	-0.01	-0.01
H29	0.71	0.46	3.54	0.00	0.00	-0.01
H30	-0.78	0.18	5.33	0.01	0.00	0.00
H31	-2.99	-0.46	6.27	-0.01	0.00	0.01
H32	-4.41	-1.34	2.35	0.00	0.00	0.00
H33	-2.22	-0.72	1.39	0.00	0.00	-0.01

O=C1NC(=O)[C@H](C2CC2)[C@@H]1Cc1ccccc1:

atom	x (Å)	y (Å)	z (Å)	Fx (eV/Å)	Fy (eV/Å)	Fz (eV/Å)
O1	-0.38	-2.03	-3.07	0.01	-0.02	-0.01
C2	-0.77	-1.05	-2.49	-0.01	0.01	0.02
N3	-1.38	0.04	-3.09	0.00	0.01	0.02
C4	-1.64	1.09	-2.23	-0.02	0.03	-0.02
O5	-2.22	2.10	-2.54	0.02	-0.04	0.01
C6	-1.03	0.74	-0.88	-0.02	0.00	0.03
C7	0.21	1.57	-0.60	-0.02	0.00	0.00
C8	1.17	1.96	-1.69	0.02	0.00	0.01
C9	0.32	3.01	-1.02	0.01	0.02	0.02
C10	-0.75	-0.78	-1.00	0.00	0.01	-0.04
C11	0.50	-1.34	-0.34	0.01	-0.02	0.02
C12	0.47	-1.29	1.17	0.00	-0.01	-0.01
C13	1.50	-0.70	1.89	-0.07	-0.04	0.00
C14	1.49	-0.67	3.28	-2.82	-1.60	-1.88
C15	0.43	-1.23	3.98	-0.05	-0.02	-0.05
C16	-0.62	-1.83	3.27	-0.01	0.00	0.02
C17	-0.59	-1.86	1.89	0.03	0.02	-0.01
H18	-1.61	0.07	-4.07	0.00	0.00	-0.01
H19	-1.77	0.95	-0.11	0.02	0.00	-0.02
H20	0.65	1.34	0.36	0.00	0.00	0.00
H21	2.22	1.93	-1.47	0.00	0.00	-0.01
H22	0.92	1.69	-2.71	-0.01	0.00	-0.02
H23	0.80	3.68	-0.34	-0.01	-0.01	-0.01
H24	-0.49	3.43	-1.60	0.00	0.00	0.00
H25	-1.62	-1.32	-0.61	-0.01	0.00	0.00
H26	1.38	-0.81	-0.70	0.00	0.01	0.00
H27	0.60	-2.37	-0.67	0.00	0.00	0.00
H28	2.34	-0.27	1.35	0.00	0.00	0.01
H29	2.24	-0.25	3.77	2.94	1.66	1.93
H30	0.41	-1.20	5.06	0.00	0.00	0.00
H31	-1.44	-2.27	3.81	0.00	-0.01	0.00
H32	-1.40	-2.34	1.35	-0.02	-0.01	-0.01